Calculated electron affinities of radicals (isolated molecules, 298.15 K, ±2 kJ/mol)

| radical | anion | electron affinity (kJ/mol) |
| --- | --- | --- |
| COC(=O)c1ccc(C[O])o1 | COC(=O)c1ccc(C[O-])o1 | 237 |